Calculated proton affinities (isolated molecules, 298.15 K, machine-learned potential, ±0.4 kcal/mol)

C=CNC(=O)NC#N:

{"ion_formed": "C=CNC(=[OH+])NC#N", "atom": "O", "proton_affinity_kcal_per_mol": 192.2}
{"ion_formed": "C=CNC(=O)NC#[NH+]", "atom": "N", "proton_affinity_kcal_per_mol": 189.5}

C=CNC(=O)NN:

{"ion_formed": "C=CNC(=[OH+])NN", "atom": "O", "proton_affinity_kcal_per_mol": 214.9}
{"ion_formed": "C=CNC(=O)N[NH3+]", "atom": "N", "proton_affinity_kcal_per_mol": 207.3}